**Electron affinities of radicals (calculated, isolated molecules, 298.15 K, from a machine-learned potential, ±0.5 kcal/mol)**

radical,anion,electron affinity (kcal/mol)
CC(=O)[C]1COC(O)C1,CC(=O)[C-]1COC(O)C1,44.0
C=CSC([S])C=C,C=CSC([S-])C=C,59.4
[CH2]C(=O)C1COC(O)C1,[CH2-]C(=O)C1COC(O)C1,61.3
CC(=O)C1COC([O])C1,CC(=O)C1COC([O-])C1,63.1
C=COCC=CB([O])O,C=COCC=CB([O-])O,77.8